Deprotonation enthalpies (computed, gas phase, 298.15 K, ±0.02 eV)

N#Cc1coc(CN)n1:

| ion formed | atom | deprotonation enthalpy (eV) |
| --- | --- | --- |
| N#Cc1coc(C[NH-])n1 | N | 16.430 |

N#Cc1coc(N)n1:

| ion formed | atom | deprotonation enthalpy (eV) |
| --- | --- | --- |
| N#Cc1coc([NH-])n1 | N | 14.849 |

N#Cc1coc(O)n1:

| ion formed | atom | deprotonation enthalpy (eV) |
| --- | --- | --- |
| N#Cc1coc([O-])n1 | O | 13.797 |